# Calculated electron affinities of radicals (gas phase, 298.15 K, machine-learned potential, ±0.6 kcal/mol)

radical,anion,electron affinity (kcal/mol)
CCNC[Si](C)(c1occ(CCO)c1[NH])C(C=O)C(C)(F)F,CCNC[Si](C)(c1occ(CCO)c1[NH-])C(C=O)C(C)(F)F,49.9
Oc1ccncc1[S],Oc1ccncc1[S-],66.2
[O]c1ccncc1S,[O-]c1ccncc1S,70.4
CCNC[Si](C)([C](C=O)C(C)(F)F)c1occ(CCO)c1N,CCNC[Si](C)(c1occ(CCO)c1N)[C-](C=O)C(C)(F)F,74.4